Effects of one substituent, computed (isolated molecules, 298.15 K, ±0.5 kcal/mol)

Bond dissociation enthalpy

substituent	molecule	product	bond dissociation enthalpy (kcal/mol)
tert-butyl	CC(C)(C)c1cccc(C(=O)NCN)c1	CC(C)(C)c1cccc(C(=O)[N]CN)c1 + [H]	106.6
dimethylamino	CN(C)c1cccc(C(=O)NCN)c1	CN(C)c1cccc(C(=O)[N]CN)c1 + [H]	106.6
trifluoromethyl	NCNC(=O)c1cccc(C(F)(F)F)c1	NC[N]C(=O)c1cccc(C(F)(F)F)c1 + [H]	106.8
methoxycarbonyl	COC(=O)c1cccc(C(=O)NCN)c1	COC(=O)c1cccc(C(=O)[N]CN)c1 + [H]	107.1
carboxy	NCNC(=O)c1cccc(C(=O)O)c1	NC[N]C(=O)c1cccc(C(=O)O)c1 + [H]	107.2

Deprotonation enthalpy

substituent	molecule	product	deprotonation enthalpy (kcal/mol)
cyano	C#CCC#CCC#N	C#CCC#C[CH-]C#N	349.6
acetyl	C#CCC#CCC(C)=O	C#CCC#C[CH-]C(C)=O	349.7
carboxy	C#CCC#CCC(=O)O	C#CCC#C[CH-]C(=O)O	350.2
methoxycarbonyl	C#CCC#CCC(=O)OC	C#CCC#C[CH-]C(=O)OC	352.8
carbamoyl	C#CCC#CCC(N)=O	C#CCC#C[CH-]C(N)=O	355.5

Proton affinity

substituent	molecule	product	proton affinity (kcal/mol)
cyano	N#CC1CCN(CO)CC1	N#CC1CC[NH+](CO)CC1	221.3
bromo	OCN1CCC(Br)CC1	OC[NH+]1CCC(Br)CC1	224.9
mercapto	OCN1CCC(S)CC1	OC[NH+]1CCC(S)CC1	226.0
methyl	CC1CCN(CO)CC1	CC1CC[NH+](CO)CC1	229.1
acetoxy	CC(=O)OC1CCN(CO)CC1	CC(=O)OC1CC[NH+](CO)CC1	229.5